Computed enthalpies of isomers (gas phase, 298.15 K):

C6H9FO3S (±2 kJ/mol)

| isomer | relative enthalpy (kJ/mol) |
| --- | --- |
| CSCC(=O)OC(=O)CCF | 0.0 |
| CS(=O)(=O)[C@H]1CC[C@H](F)C1=O | 63.5 |
| C=C[C@H](F)OC(=O)C[S@@](C)=O | 128.6 |
| C[S@](=O)COC(=O)/C=C/CF | 153.9 |
| C=C[C@H](OC(=O)CF)[S@@](C)=O | 167.7 |
| C=C[C@H](F)O/C=C/S(C)(=O)=O | 191.6 |

C10H17NO (±2 kJ/mol)

| isomer | relative enthalpy (kJ/mol) |
| --- | --- |
| C=C[C@H]1CCN(C(C)C)C(=O)C1 | 0.0 |
| CC(C)[C@H]1CC(=O)N(C2CC2)C1 | 27.6 |
| CC(C)[C@]12CC[C@H]1C[C@H]2C(N)=O | 63.4 |
| CN(C)c1cocc1C(C)(C)C | 102.4 |
| C=C[C@H](C=O)N/C=C/C(C)(C)C | 131.2 |
| CC(=O)CN(C)/C=C/C1CCC1 | 161.0 |
| C1CN(C2CC2)C[C@H](C2CC2)O1 | 223.7 |
| C=C(CO/C=C/N(C)C)C1CC1 | 288.0 |

C10H18O3S (±1 kJ/mol)

| isomer | relative enthalpy (kJ/mol) |
| --- | --- |
| C=C[C@H](O/C=C/S(C)(=O)=O)C(C)(C)C | 0.0 |
| C=C[C@H](O/C=C\S(C)(=O)=O)C(C)(C)C | 7.8 |

C8H7F3N2 (±2 kJ/mol)

| isomer | relative enthalpy (kJ/mol) |
| --- | --- |
| FC(F)(F)c1ccnc(C2CC2)n1 | 0.0 |
| FC(F)(F)[C@H]1CN1c1ccncc1 | 40.0 |
| FC(F)(F)c1ccc(C2CC2)nn1 | 99.7 |

C8H15NS (±1.9 kJ/mol)

| isomer | relative enthalpy (kJ/mol) |
| --- | --- |
| S[C@H]1C[C@@H]2CCNC[C@@H]2C1 | 0.0 |
| C1CC[C@H]2CCS[C@H]2NC1 | 5.2 |
| C1C[C@H]2CCSCN[C@@H]2C1 | 10.5 |
| C1C[C@H]2CCSCC[C@@H]2N1 | 10.8 |
| C1CC[C@H]2CNS[C@H]2CC1 | 26.3 |
| C1CNCC[C@H]2SC[C@@H]2C1 | 75.8 |

C9H17NO3 (±1 kJ/mol)

| isomer | relative enthalpy (kJ/mol) |
| --- | --- |
| CC(=O)O[C@H]1CCC[C@H](N(C)C)O1 | 0.0 |
| CC(=O)O[C@H]1CCC[C@@H](N(C)C)O1 | 1.8 |

C15H20S (±1.1 kJ/mol)

| isomer | relative enthalpy (kJ/mol) |
| --- | --- |
| c1ccc2c(c1)CC[C@H]1CCCCCS[C@@H]21 | 0.0 |
| c1ccc2c(c1)CC[C@H]1CCCCCS[C@H]21 | 5.8 |

C10H15N (±0.9 kJ/mol)

| isomer | relative enthalpy (kJ/mol) |
| --- | --- |
| C#CC/N=C/C=C/C(C)(C)C | 0.0 |
| C#CC/N=C\C=C\C(C)(C)C | 10.7 |
| C#CC/N=C/C=C\C(C)(C)C | 12.8 |
| C#CC/N=C\C=C/C(C)(C)C | 34.0 |